**Deprotonation enthalpies (computed, isolated molecules, 298.15 K, ±2 kJ/mol)**

C=Cc1ncccc1OC(C)=O:

ion formed: atom | deprotonation enthalpy (kJ/mol)
C=Cc1ncccc1OC([CH2-])=O: C | 1490.9

COc1cccc(CCN)c1:

COc1cccc(CC[NH-])c1: N | 1627.6